# Reaction enthalpies from bond strengths, computed (isolated molecules, 298.15 K, bond dissociation enthalpies in kJ/mol, from a machine-learned potential, ±2 kJ/mol)

C#Cc1ccnc(C(N)=O)c1 + O (water) -> C#Cc1ccnc(O)c1 + NC=O (formamide): ΔH 40.3 kJ/mol
  broken: C-C in C#Cc1ccnc(C(N)=O)c1 418.4, O-H in O (water) 496.4
  formed: C-O in C#Cc1ccnc(O)c1 481.9, C-H in NC=O (formamide) 392.6

C=Cc1cnc(CO)nc1 + OO (hydrogen peroxide) -> C=Cc1cnc(C(O)O)nc1 + O (water): ΔH -293.4 kJ/mol
  broken: C-H in C=Cc1cnc(CO)nc1 329.5, O-O in OO (hydrogen peroxide) 209.5
  formed: C-O in C=Cc1cnc(C(O)O)nc1 336.0, H-O in O (water) 496.4